## Isomers (computed, gas phase, 298.15 K, ±0.2 kcal/mol)

### C6H10BBrFNO3

| isomer | relative enthalpy (kcal/mol) |
| --- | --- |
| O=C(CB(O)O)[C@@H]1NC[C@@H](Br)[C@H]1F | 1.9 |
| O=C(CB(O)O)[C@@H]1NC[C@@H](Br)[C@@H]1F | 0.0 |
| O=C(CB(O)O)[C@@H]1NC[C@H](Br)[C@H]1F | 3.3 |
| O=C(CB(O)O)[C@@H]1NC[C@H](Br)[C@@H]1F | 0.5 |

### C12H13NO3

| isomer | relative enthalpy (kcal/mol) |
| --- | --- |
| CC(=O)NCC(=O)/C=C(\O)c1ccccc1 | 0.0 |
| CC(=O)NCC(=O)/C=C(/O)c1ccccc1 | 12.4 |

### C14H14

| isomer | relative enthalpy (kcal/mol) |
| --- | --- |
| C#CCc1cccc(/C=C/CC=C)c1 | 0.0 |
| C#CCc1cccc(/C=C\CC=C)c1 | 0.7 |